# Proton affinities (computed, gas phase, 298.15 K, from a machine-learned potential, ±3 kJ/mol)

## O=[N+]([O-])c1cnc(S)cn1

ion formed: atom; proton affinity (kJ/mol)
- O=[N+]([O-])c1cnc(S)c[nH+]1: N; 830
- O=[N+]([O-])c1c[nH+]c(S)cn1: N; 823
- O=[N+]([O-])c1cnc([SH2+])cn1: S; 705

## C#CCNC(=O)Cc1ccc(N)cc1

- C#CCNC(=[OH+])Cc1ccc(N)cc1: O; 923
- C#CCNC(=O)Cc1ccc([NH3+])cc1: N; 886

## CC(=O)NCNc1cccc(C(F)(F)F)c1

- CC(=O)NC[NH2+]c1cccc(C(F)(F)F)c1: N; 909
- CC(=[OH+])NCNc1cccc(C(F)(F)F)c1: O; 899

## CC(=O)Oc1cccnc1Cc1ccccc1

- CC(=O)Oc1ccc[nH+]c1Cc1ccccc1: N; 963
- CC(=[OH+])Oc1cccnc1Cc1ccccc1: O; 845
- CC(=O)[OH+]c1cccnc1Cc1ccccc1: O; 784